Geometry (calculated, isolated molecules, Å, at the energy minimum):

**NC[C@@H]1CCN[C@@H](CNO)C1, C7H17N3O**

Rotational constants (GHz): 1.926, 0.587, 0.544

28
C7H17N3O
H 0.04 -1.26 0.41
C -0.97 0.13 -1.60
H 1.29 0.58 1.53
C 2.07 -1.49 -0.15
H -2.27 2.78 1.86
C -0.88 1.54 -1.00
C -1.37 1.00 1.44
C 0.78 -0.69 -0.15
H 1.75 1.22 -0.05
O 1.05 -3.52 0.33
H -0.21 2.14 -1.62
H -1.86 2.01 -1.01
H 1.34 -2.81 -1.45
C -0.34 1.51 0.43
N 1.92 -2.86 -0.61
H 1.58 -4.28 0.59
H -1.28 0.19 -2.64
H 2.51 -1.51 0.85
H 0.98 -0.10 -2.08
H 2.80 -1.01 -0.82
H -0.10 2.54 0.73
N 0.29 -0.61 -1.53
H -0.87 0.89 2.41
C 0.95 0.69 0.49
H -1.71 0.00 1.15
N -2.53 1.88 1.48
H -3.24 1.50 2.09
H -1.73 -0.46 -1.08

**NC[C@@H]1CCN[C@H](Cl)CC1, C7H15ClN2**

Rotational constants (GHz): 1.956, 0.682, 0.620

25
C7H15ClN2
H -0.03 -1.06 -1.54
H -1.34 -1.68 -0.54
C 1.91 -1.16 0.65
H 0.79 -2.81 -0.06
C -0.74 0.33 -0.09
H -3.94 0.29 -1.05
C -1.98 0.83 -0.81
N 1.84 0.06 1.36
H -1.82 0.75 -1.89
C 0.58 -1.83 0.37
C 0.44 1.26 -0.38
H 2.52 -1.84 1.24
H -3.43 0.22 0.49
N -3.16 0.04 -0.47
H 0.08 2.28 -0.52
H -2.11 1.90 -0.59
H 2.68 0.19 1.91
C -0.41 -1.10 -0.52
Cl 2.89 -1.05 -0.93
H 1.22 2.01 1.47
H -0.95 0.34 0.99
H 0.88 0.95 -1.33
H 0.13 -1.99 1.35
C 1.53 1.32 0.68
H 2.43 1.74 0.22

**NC[C@@H]1CCN[C@@H](S(N)(=O)=O)O1, C5H13N3O3S**

Rotational constants (GHz): 1.236, 0.718, 0.539

25
C5H13N3O3S
H -2.18 0.47 -0.98
N 1.58 2.22 0.95
S -2.01 -0.58 1.09
H 0.73 2.67 0.65
H 0.91 -0.31 0.90
H 2.95 0.83 0.21
H 2.06 1.67 -1.08
C 0.12 -1.96 -1.12
N -1.17 -1.30 -1.32
C 1.28 -0.97 -1.11
O -0.28 0.75 -0.42
C -1.37 -0.12 -0.55
H 2.28 2.94 1.04
O -1.04 -1.42 1.73
H -1.19 1.12 2.30
H -2.87 0.98 2.39
H -1.32 -1.09 -2.30
H 1.40 -0.52 -2.10
C 1.98 1.25 -0.07
O -3.36 -0.99 0.97
H 0.24 -2.70 -1.90
H 0.09 -2.49 -0.17
C 0.98 0.12 -0.10
N -2.04 0.90 1.81
H 2.21 -1.47 -0.84

**NC[C@@H]1CCN[C@H](S(N)(=O)=O)O1, C5H13N3O3S**

Rotational constants (GHz): 1.289, 0.606, 0.465

25
C5H13N3O3S
N -0.36 0.96 -1.52
H 0.23 -2.82 2.27
C 0.52 -0.05 -2.12
H -0.05 -0.88 -2.55
O -2.80 2.29 -0.84
H 2.12 0.21 -0.70
C -1.09 0.40 -0.42
N 0.72 -1.96 2.49
N -1.11 2.79 0.89
H 2.06 -1.40 -1.43
C 1.45 -0.58 -1.04
C 1.47 -1.48 1.34
H 0.00 -1.92 -0.17
H 1.09 0.42 -2.92
O -2.86 1.12 1.37
H -1.78 -0.42 -0.71
H -1.01 1.33 -2.20
H -0.49 3.15 0.17
H -0.59 2.41 1.68
H 2.06 -0.62 1.64
H 0.00 -1.28 2.73
C 0.63 -1.08 0.14
S -2.14 1.69 0.28
H 2.17 -2.26 1.03
O -0.24 -0.03 0.59

**NC[C@@H]1CCN[C@@H]1C(=O)O[C@]12C[C@@H]1CCNCS2, C12H21N3O2S**

Rotational constants (GHz): 0.708, 0.241, 0.233

39
C12H21N3O2S
C 0.79 2.65 0.22
H -2.09 1.82 -0.72
C 3.51 0.00 0.34
H -3.18 -2.38 -2.44
H -3.18 -3.66 0.01
H 2.15 -0.83 2.41
H -3.49 0.04 -0.98
H 3.05 0.03 3.67
C -3.14 -2.61 -0.25
C 1.02 1.45 1.10
H -0.36 -1.91 -0.02
N 3.70 0.45 1.73
H 2.31 0.66 -1.34
H 3.73 1.66 -1.07
H 4.57 0.11 2.09
C 2.16 2.04 0.32
C -2.66 0.10 -1.69
O -1.55 0.78 1.24
N -2.32 -1.86 0.72
C -1.22 -1.24 -0.01
H 4.47 -0.33 -0.04
H -4.17 -2.23 -0.26
C 2.93 1.11 -0.57
H -2.86 -1.13 1.16
C -1.71 -1.08 -1.46
H -3.09 -0.02 -2.68
H 0.17 2.43 -0.64
H 2.83 -0.86 0.32
C -2.47 -2.40 -1.62
H 2.80 2.60 0.97
O 0.52 0.24 0.53
N -1.97 1.40 -1.63
H -0.87 -0.99 -2.15
H 0.64 3.62 0.67
H -1.76 -3.21 -1.81
S 1.29 1.36 2.84
C -0.80 0.04 0.67
C 2.64 0.12 2.67
H -2.38 2.03 -2.30

**NC[C@@H]1CCN[C@H]1C(=O)O[C@@]12C[C@@H]1CCNCS2, C12H21N3O2S**

Rotational constants (GHz): 0.687, 0.230, 0.212

39
C12H21N3O2S
C 1.81 0.49 -0.02
O 0.69 0.09 0.77
H 2.06 -1.51 -2.67
H 2.96 1.10 -3.65
C 3.08 0.45 0.78
H -3.67 2.01 2.90
N -2.68 2.22 2.83
H -2.43 2.72 3.67
H 3.81 1.22 0.59
H -3.29 -0.82 -0.86
H 3.52 -1.21 -3.61
H -4.33 -1.89 0.10
C -3.61 -0.11 1.15
C 1.16 0.99 -2.73
C -2.17 0.34 1.36
C -0.21 -0.73 0.21
H -4.02 -0.50 2.08
C -3.47 -1.23 0.15
C 2.86 -0.78 -2.85
H 4.42 -1.34 -1.48
S 1.53 1.84 -1.13
H 4.20 0.39 -1.65
H -0.92 -1.29 2.12
H 0.41 0.24 -2.53
H -4.25 0.70 0.79
H -1.87 -2.53 -0.04
N 2.25 0.40 -3.44
H -2.11 0.26 3.49
C -1.90 1.00 2.71
C 2.84 -0.57 -0.30
H 2.53 -1.55 0.04
H -1.90 1.06 0.58
C -1.36 -0.97 1.16
H -0.85 1.26 2.78
C 3.66 -0.56 -1.57
H 0.72 1.79 -3.32
N -2.31 -1.96 0.67
H 2.97 0.15 1.81
O -0.12 -1.21 -0.89